Reaction thermochemistry, computed (isolated molecules, 298.15 K, ±0.6 kcal/mol)

{"reaction": "FCc1cc[nH]n1 + nitric acid (O[N+](=O)[O-]) = O=[N+]([O-])c1c[nH]nc1CF + water (O)", "type": "nitration of the aromatic ring with nitric acid", "reaction_enthalpy_kcal_per_mol": -27.0, "delta_g_kcal_per_mol": -25.4}
{"reaction": "FCc1cc[nH]n1 + nitric acid (O[N+](=O)[O-]) = O=[N+]([O-])c1cc(CF)n[nH]1 + water (O)", "type": "nitration of the aromatic ring with nitric acid", "reaction_enthalpy_kcal_per_mol": -25.8, "delta_g_kcal_per_mol": -24.5}
{"reaction": "CC(C)(F)CF + methane (C) = CC(C)(C)F + fluoromethane (CF)", "type": "exchange of groups with methane", "reaction_enthalpy_kcal_per_mol": 3.9, "delta_g_kcal_per_mol": 3.4}
{"reaction": "CC(C)(F)CF + chlorine (ClCl) = CC(F)(CF)CCl + hydrogen chloride (Cl)", "type": "chlorination of a saturated carbon", "reaction_enthalpy_kcal_per_mol": -26.5, "delta_g_kcal_per_mol": -25.9}
{"reaction": "COc1cnccn1 + chlorine (ClCl) = ClCOc1cnccn1 + hydrogen chloride (Cl)", "type": "chlorination of a saturated carbon", "reaction_enthalpy_kcal_per_mol": -28.8, "delta_g_kcal_per_mol": -28.4}
{"reaction": "COc1cnccn1 + chlorine (ClCl) = COc1nccnc1Cl + hydrogen chloride (Cl)", "type": "chlorination of the aromatic ring", "reaction_enthalpy_kcal_per_mol": -29.0, "delta_g_kcal_per_mol": -28.5}
{"reaction": "C#Cc1ccncc1C + chlorine (ClCl) = C#Cc1c(C)cncc1Cl + hydrogen chloride (Cl)", "type": "chlorination of the aromatic ring", "reaction_enthalpy_kcal_per_mol": -27.8, "delta_g_kcal_per_mol": -27.2}
{"reaction": "C#Cc1ccncc1C + hydrogen ([H][H]) = C=Cc1ccncc1C", "type": "hydrogenation of the C#C bond to C=C", "reaction_enthalpy_kcal_per_mol": -40.1, "delta_g_kcal_per_mol": -31.1}
{"reaction": "FC(F)C1=CCCC1 + water (O) = OC1CCCC1C(F)F", "type": "addition of water to the C=C bond", "reaction_enthalpy_kcal_per_mol": -9.5, "delta_g_kcal_per_mol": 2.3}
{"reaction": "FC(F)C1=CCCC1 + hydrogen chloride (Cl) = FC(F)C1CCCC1Cl", "type": "addition of hydrogen chloride to the C=C bond", "reaction_enthalpy_kcal_per_mol": -14.4, "delta_g_kcal_per_mol": -3.1}
{"reaction": "CSPCC(F)F + methane (C) = CC(F)F + CPSC", "type": "exchange of groups with methane", "reaction_enthalpy_kcal_per_mol": 0.9, "delta_g_kcal_per_mol": -1.0}
{"reaction": "CSPCC(F)F + methane (C) = CCPSC + FCF", "type": "exchange of groups with methane", "reaction_enthalpy_kcal_per_mol": 8.9, "delta_g_kcal_per_mol": 7.1}
{"reaction": "CCC(=N)CCl + hydrogen ([H][H]) = CCC(N)CCl", "type": "hydrogenation of the C=N bond", "reaction_enthalpy_kcal_per_mol": -22.9, "delta_g_kcal_per_mol": -13.7}
{"reaction": "CCC(=N)CCl + methane (C) = CCC(C)=N + chloromethane (CCl)", "type": "exchange of groups with methane", "reaction_enthalpy_kcal_per_mol": 2.1, "delta_g_kcal_per_mol": 0.8}
{"reaction": "CC(=O)OCS(N)(=O)=O + chlorine (ClCl) = NS(=O)(=O)COC(=O)CCl + hydrogen chloride (Cl)", "type": "chlorination of a saturated carbon", "reaction_enthalpy_kcal_per_mol": -21.7, "delta_g_kcal_per_mol": -21.0}
{"reaction": "CC(=O)OCS(N)(=O)=O + chlorine (ClCl) = CC(=O)OC(Cl)S(N)(=O)=O + hydrogen chloride (Cl)", "type": "chlorination of a saturated carbon", "reaction_enthalpy_kcal_per_mol": -25.7, "delta_g_kcal_per_mol": -24.7}